Bonds broken and formed (calculated, gas phase, 298.15 K, bond dissociation enthalpies in kJ/mol, from a machine-learned potential, ±2 kJ/mol)

C#CC(Br)COc1ccccc1 + hydrogen fluoride (F) -> C#CC(Br)CF + phenol (Oc1ccccc1): ΔH 14 kJ/mol
  broken: C-O in C#CC(Br)COc1ccccc1 269, F-H in hydrogen fluoride (F) 570
  formed: C-F in C#CC(Br)CF 458, O-H in phenol (Oc1ccccc1) 367

C#CCC(Br)c1ccc(Cl)cc1 + methane (C) -> bromomethane (CBr) + C#CCCc1ccc(Cl)cc1: ΔH 19 kJ/mol
  broken: Br-C in C#CCC(Br)c1ccc(Cl)cc1 246, C-H in methane (C) 438
  formed: Br-C in bromomethane (CBr) 294, C-H in C#CCCc1ccc(Cl)cc1 371

C=C(C)CC(Br)Oc1ccccc1 + methane (C) -> bromomethane (CBr) + C=C(C)CCOc1ccccc1: ΔH 31 kJ/mol
  broken: Br-C in C=C(C)CC(Br)Oc1ccccc1 289, C-H in methane (C) 438
  formed: Br-C in bromomethane (CBr) 294, C-H in C=C(C)CCOc1ccccc1 402